**Conformers of CS[C@H]1CC(=O)N1 (computed, gas phase, atoms numbered as in the SMILES, hydrogens last, ±0.1 kcal/mol)**

{"conformer": "1", "shape": "C1-S2-C3-C4 -48°", "delta_e_kcal_per_mol": 0.00}
{"conformer": "2", "shape": "C1-S2-C3-C4 83°", "delta_e_kcal_per_mol": 1.29}